Distorted molecules, computed positions (Å), relaxed positions (Å), forces (eV/Å, ±0.009) and work on the way back, half of force times distance (eV). Atoms in the order of the SMILES, hydrogens last

**O=[N+]([O-])c1ccc(C[C@@H](O)[C@H](O)CCl)cc1**

| atom | x (Å) | y (Å) | z (Å) | x0 (Å) | y0 (Å) | z0 (Å) | Fx (eV/Å) | Fy (eV/Å) | Fz (eV/Å) | work (eV) |
| --- | --- | --- | --- | --- | --- | --- | --- | --- | --- | --- |
| O1 | -0.751 | -4.623 | 2.323 | -0.924 | -4.517 | 2.237 | -4.223 | 0.009 | 9.128 | -0.027 |
| N2 | -0.421 | -4.376 | 1.294 | -0.358 | -4.349 | 1.167 | 6.826 | -0.972 | -11.136 | 0.909 |
| O3 | 0.215 | -5.255 | 0.608 | 0.313 | -5.195 | 0.593 | -0.897 | 0.974 | 0.066 | -0.015 |
| C4 | -0.392 | -3.031 | 0.528 | -0.491 | -3.036 | 0.525 | -4.714 | -0.523 | 6.749 | 0.225 |
| C5 | -1.265 | -2.127 | 1.255 | -1.248 | -2.059 | 1.150 | 1.387 | 3.602 | -3.792 | 0.333 |
| C6 | -1.368 | -0.831 | 0.663 | -1.369 | -0.821 | 0.534 | 2.617 | -4.253 | -2.249 | 0.122 |
| C7 | -0.717 | -0.614 | -0.646 | -0.745 | -0.562 | -0.687 | -2.786 | 4.636 | 2.839 | 0.101 |
| C8 | -0.902 | 0.841 | -1.114 | -0.846 | 0.792 | -1.328 | 23.871 | -10.884 | -6.850 | 1.668 |
| C9 | 0.433 | 1.733 | -0.988 | 0.392 | 1.662 | -1.084 | 0.592 | -4.638 | -2.829 | 0.288 |
| O10 | 0.394 | 2.765 | -1.893 | 0.295 | 2.870 | -1.812 | -3.441 | 4.235 | 1.985 | 0.473 |
| C11 | 0.703 | 2.103 | 0.438 | 0.608 | 1.952 | 0.397 | -5.307 | -5.125 | 0.984 | 0.619 |
| O12 | -0.455 | 2.904 | 0.720 | -0.517 | 2.707 | 0.815 | 0.081 | 0.002 | 0.461 | 0.019 |
| C13 | 1.908 | 2.648 | 0.634 | 1.898 | 2.718 | 0.603 | 3.345 | 8.644 | -3.078 | 0.334 |
| Cl14 | 2.159 | 3.169 | 2.172 | 2.081 | 3.151 | 2.329 | 0.610 | 1.225 | 4.287 | 0.302 |
| C15 | -0.033 | -1.485 | -1.320 | 0.008 | -1.574 | -1.288 | 3.145 | -6.231 | -1.002 | 0.326 |
| C16 | 0.168 | -2.823 | -0.610 | 0.142 | -2.818 | -0.689 | 4.006 | 0.081 | -6.115 | 0.190 |
| H17 | -1.787 | -2.337 | 2.116 | -1.726 | -2.275 | 2.093 | -0.741 | -0.890 | 1.719 | -0.070 |
| H18 | -1.902 | 0.022 | 0.834 | -1.952 | -0.042 | 1.006 | -1.687 | 1.504 | 1.822 | 0.151 |
| H19 | -1.641 | 1.131 | -1.087 | -1.718 | 1.324 | -0.949 | -22.906 | 9.948 | 3.055 | 2.053 |
| H20 | -1.083 | 0.678 | -2.419 | -0.955 | 0.693 | -2.408 | 1.286 | 0.430 | 3.070 | 0.102 |
| H21 | 1.352 | 1.031 | -1.551 | 1.274 | 1.144 | -1.468 | -2.384 | 1.576 | 2.304 | 0.278 |
| H22 | -0.372 | 3.448 | -1.451 | -0.364 | 3.407 | -1.360 | 3.116 | -2.500 | -1.935 | -0.024 |
| H23 | 0.881 | 1.104 | 1.156 | 0.662 | 1.010 | 0.950 | -1.738 | 1.741 | -1.718 | 0.285 |
| H24 | -0.601 | 3.214 | 1.632 | -0.322 | 3.063 | 1.687 | 0.838 | -0.493 | -0.505 | 0.140 |
| H25 | 2.714 | 2.132 | 0.372 | 2.756 | 2.108 | 0.334 | 2.882 | -2.884 | -1.358 | 0.121 |
| H26 | 2.050 | 3.666 | -0.050 | 1.902 | 3.643 | 0.036 | -0.517 | -2.319 | 1.321 | 0.122 |
| H27 | 0.443 | -1.463 | -2.353 | 0.487 | -1.388 | -2.240 | -0.847 | 0.629 | 1.612 | 0.096 |
| H28 | 0.926 | -3.687 | -1.067 | 0.715 | -3.611 | -1.142 | -2.413 | 2.478 | 1.169 | 0.305 |

Sum of the work: 9.425 eV. Energy above the relaxed shape: 9.612 eV

**C[S@@](=O)C[C@@H](CN)c1ccc([N+](=O)[O-])cc1**

| atom | x (Å) | y (Å) | z (Å) | x0 (Å) | y0 (Å) | z0 (Å) | Fx (eV/Å) | Fy (eV/Å) | Fz (eV/Å) | work (eV) |
| --- | --- | --- | --- | --- | --- | --- | --- | --- | --- | --- |
| C1 | -2.658 | 2.819 | -1.885 | -2.636 | 2.816 | -1.916 | 1.549 | -0.117 | -1.230 | 0.036 |
| S2 | -2.911 | 1.258 | -1.143 | -2.933 | 1.225 | -1.141 | -0.492 | -2.082 | -0.179 | 0.040 |
| O3 | -3.216 | 0.253 | -2.250 | -3.202 | 0.271 | -2.252 | 0.389 | 1.224 | 0.957 | 0.013 |
| C4 | -1.191 | 0.971 | -0.611 | -1.224 | 0.961 | -0.609 | -0.467 | 0.970 | 0.244 | 0.003 |
| C5 | -1.033 | -0.292 | 0.223 | -1.061 | -0.296 | 0.251 | -2.173 | 0.624 | 1.137 | 0.045 |
| C6 | -1.531 | -1.540 | -0.491 | -1.495 | -1.580 | -0.481 | 3.088 | -1.668 | 0.888 | 0.093 |
| N7 | -0.952 | -1.659 | -1.814 | -0.957 | -1.645 | -1.838 | -1.276 | 1.826 | -1.445 | 0.033 |
| C8 | 0.343 | -0.376 | 0.737 | 0.361 | -0.364 | 0.758 | 0.276 | 0.114 | 2.110 | 0.025 |
| C9 | 0.634 | -0.219 | 2.135 | 0.618 | -0.210 | 2.121 | -0.777 | -0.080 | -0.918 | 0.012 |
| C10 | 1.955 | -0.275 | 2.606 | 1.914 | -0.261 | 2.618 | -4.203 | 0.861 | 2.689 | 0.108 |
| C11 | 2.914 | -0.459 | 1.734 | 2.951 | -0.471 | 1.727 | 4.073 | -0.675 | -1.332 | 0.084 |
| N12 | 4.332 | -0.504 | 2.295 | 4.325 | -0.527 | 2.240 | -0.331 | -0.768 | -5.959 | 0.174 |
| O13 | 4.482 | -0.354 | 3.441 | 4.488 | -0.376 | 3.442 | 0.972 | 0.352 | 3.100 | 0.001 |
| O14 | 5.212 | -0.706 | 1.394 | 5.224 | -0.720 | 1.435 | -1.068 | 0.410 | 2.281 | 0.037 |
| C15 | 2.733 | -0.646 | 0.393 | 2.734 | -0.631 | 0.367 | -2.341 | 0.098 | -1.160 | 0.015 |
| C16 | 1.376 | -0.597 | -0.113 | 1.435 | -0.571 | -0.114 | 3.753 | -0.166 | 0.312 | 0.108 |
| H17 | -1.848 | 2.722 | -2.639 | -1.846 | 2.704 | -2.656 | -0.497 | 0.081 | 0.346 | -0.004 |
| H18 | -2.366 | 3.544 | -1.157 | -2.369 | 3.549 | -1.158 | 0.040 | 0.438 | 0.574 | 0.001 |
| H19 | -3.558 | 3.096 | -2.374 | -3.566 | 3.101 | -2.401 | -0.806 | 0.260 | -0.333 | 0.008 |
| H20 | -0.605 | 0.917 | -1.513 | -0.620 | 0.899 | -1.515 | 0.294 | -0.004 | -0.396 | -0.002 |
| H21 | -0.925 | 1.899 | -0.052 | -0.935 | 1.846 | -0.039 | -0.003 | -0.710 | -0.217 | 0.017 |
| H22 | -1.714 | -0.195 | 1.114 | -1.712 | -0.191 | 1.124 | 0.529 | 0.084 | -0.617 | -0.002 |
| H23 | -2.562 | -1.640 | -0.454 | -2.587 | -1.631 | -0.469 | -2.067 | 0.169 | -0.051 | 0.027 |
| H24 | -1.116 | -2.404 | 0.123 | -1.122 | -2.429 | 0.092 | -0.529 | 0.862 | -0.624 | 0.000 |
| H25 | -1.617 | -1.205 | -2.501 | -1.601 | -1.163 | -2.456 | 0.987 | -0.343 | 1.106 | 0.026 |
| H26 | -0.952 | -2.596 | -2.110 | -0.914 | -2.606 | -2.144 | 0.178 | -1.432 | -0.178 | 0.014 |
| H27 | -0.241 | -0.059 | 2.791 | -0.205 | -0.049 | 2.805 | 0.831 | -0.084 | -0.177 | 0.013 |
| H28 | 2.140 | -0.131 | 3.669 | 2.126 | -0.145 | 3.670 | 0.129 | -0.114 | -0.343 | 0.000 |
| H29 | 3.545 | -0.810 | -0.281 | 3.574 | -0.796 | -0.290 | 0.347 | -0.051 | -0.082 | 0.005 |
| H30 | 1.266 | -0.730 | -1.163 | 1.237 | -0.710 | -1.167 | -0.400 | -0.080 | -0.503 | 0.006 |

Sum of the work: 0.937 eV. Energy above the relaxed shape: 0.929 eV